Conformers, computed (isolated molecules, atoms numbered as in the SMILES, hydrogens last, ±0.4 kJ/mol)

c1ccc2c(c1)CC[C@H](N[C@]13CCCCS[C@H]1CCC3)C2

conformer: shape | relative energy (kJ/mol)
1: C8-C9-N10-C11 96°; C9-N10-C11-C12 -61° | 0.00
2: C8-C9-N10-C11 91°; C9-N10-C11-C12 -78° | 1.54
3: C8-C9-N10-C11 74°; C9-N10-C11-C12 -91° | 2.14
4: C8-C9-N10-C11 171°; C9-N10-C11-C12 -40° | 2.77
5: C8-C9-N10-C11 111°; C9-N10-C11-C12 72° | 6.70

c1ccc2c(c1)CC[C@H](N[C@]13CCCCS[C@@H]1CCC3)C2

1: C8-C9-N10-C11 175°; C9-N10-C11-C12 -38° | 0.00
2: C8-C9-N10-C11 170°; C9-N10-C11-C12 -36° | 1.12
3: C8-C9-N10-C11 167°; C9-N10-C11-C12 -40° | 1.21
4: C8-C9-N10-C11 74°; C9-N10-C11-C12 -95° | 5.15

c1ccc2c(c1)CC[C@H](N[C@@]13CCCCS[C@H]1CCC3)C2

1: C8-C9-N10-C11 75°; C9-N10-C11-C12 34° | 0.00
2: C8-C9-N10-C11 95°; C9-N10-C11-C12 72° | 5.60
3: C8-C9-N10-C11 163°; C9-N10-C11-C12 61° | 15.21
4: C8-C9-N10-C11 171°; C9-N10-C11-C12 91° | 16.12
5: C8-C9-N10-C11 75°; C9-N10-C11-C12 37° | 16.18

c1ccc2c(c1)CC[C@H](N[C@@]13CCCCS[C@@H]1CCC3)C2

1: C8-C9-N10-C11 139°; C9-N10-C11-C12 56° | 0.00
2: C8-C9-N10-C11 74°; C9-N10-C11-C12 34° | 1.87
3: C8-C9-N10-C11 106°; C9-N10-C11-C12 -62° | 5.75
4: C8-C9-N10-C11 171°; C9-N10-C11-C12 -41° | 9.86
5: C8-C9-N10-C11 153°; C9-N10-C11-C12 -179° | 10.72

COC[C@H]1CC[C@H](Cl)C1=O

1: C1-O2-C3-C4 -175°; O2-C3-C4-C5 -53° | 0.00
2: C1-O2-C3-C4 -173°; O2-C3-C4-C5 -57° | 2.49
3: C1-O2-C3-C4 -179°; O2-C3-C4-C5 67° | 6.54
4: C1-O2-C3-C4 178°; O2-C3-C4-C5 63° | 6.67
5: C1-O2-C3-C4 73°; O2-C3-C4-C5 62° | 9.49

COC[C@H]1CC[C@@H](Cl)C1=O

1: C1-O2-C3-C4 -180°; O2-C3-C4-C5 65° | 0.00
2: C1-O2-C3-C4 -174°; O2-C3-C4-C5 -53° | 1.27
3: C1-O2-C3-C4 -173°; O2-C3-C4-C5 -54° | 1.48
4: C1-O2-C3-C4 -179°; O2-C3-C4-C5 67° | 4.67